## Calculated proton affinities (gas phase, 298.15 K, machine-learned potential, ±2 kJ/mol)

### CC(=O)C=CC(O)CC(C)=O

ion formed: atom | proton affinity (kJ/mol)
CC(=O)CC(O)C=CC(C)=[OH+]: O | 909.6
CC(=O)C=CC(O)CC(C)=[OH+]: O | 857.7

### O=C(Oc1ccccc1)c1ccc2c(c1)CCC2

[OH+]=C(Oc1ccccc1)c1ccc2c(c1)CCC2: O | 884.6

### C1=CC(c2ccncc2)CC1

C1=CC(c2cc[nH+]cc2)CC1: N | 958.2

### CC(C)C1CCC(C(=O)O)CC1

CC(C)C1CCC(C(O)=[OH+])CC1: O | 824.8

### C=Cc1ncco1

C=Cc1[nH+]cco1: N | 907.5

### CC(CS)CC=O

CC(CS)CC=[OH+]: O | 837.8
CC(C[SH2+])CC=O: S | 821.5